# Calculated conformers (isolated molecules, atoms numbered as in the SMILES, hydrogens last, ±0.1 kcal/mol)

## C=CC[C@H]1C=CCC[C@H]1CC(=O)O

conformer	shape	relative energy (kcal/mol)
1	C1-C2-C3-C4 126°; C2-C3-C4-C5 179°; C8-C9-C10-C11 -62°; C9-C10-C11-O12 -22°; C10-C11-O13-H29 177°	0.00
2	C1-C2-C3-C4 -118°; C2-C3-C4-C5 70°; C8-C9-C10-C11 -53°; C9-C10-C11-O12 111°; C10-C11-O13-H29 179°	0.18
3	C1-C2-C3-C4 -112°; C2-C3-C4-C5 178°; C8-C9-C10-C11 -54°; C9-C10-C11-O12 109°; C10-C11-O13-H29 178°	0.40
4	C1-C2-C3-C4 -119°; C2-C3-C4-C5 66°; C8-C9-C10-C11 -152°; C9-C10-C11-O12 24°; C10-C11-O13-H29 -177°	0.47
5	C1-C2-C3-C4 -129°; C2-C3-C4-C5 -65°; C8-C9-C10-C11 -174°; C9-C10-C11-O12 18°; C10-C11-O13-H29 -178°	0.51

## C=CC[C@H]1C=CCC[C@H]1CN

conformer	shape	relative energy (kcal/mol)
1	C1-C2-C3-C4 110°; C2-C3-C4-C5 53°; C8-C9-C10-N11 179°; C9-C10-N11-H27 179°	0.00
2	C1-C2-C3-C4 -118°; C2-C3-C4-C5 60°; C8-C9-C10-N11 -68°; C9-C10-N11-H27 175°	0.26
3	C1-C2-C3-C4 -119°; C2-C3-C4-C5 61°; C8-C9-C10-N11 -177°; C9-C10-N11-H27 174°	0.34
4	C1-C2-C3-C4 -113°; C2-C3-C4-C5 177°; C8-C9-C10-N11 -58°; C9-C10-N11-H27 -171°	0.69
5	C1-C2-C3-C4 -129°; C2-C3-C4-C5 -63°; C8-C9-C10-N11 -174°; C9-C10-N11-H27 58°	0.85